# Electron affinities of radicals, computed (gas phase, 298.15 K, machine-learned potential, ±2 kJ/mol)

radical	anion	electron affinity (kJ/mol)
COC(=O)[CH]CCC(C)C	COC(=O)[CH-]CCC(C)C	152
COC(=O)[CH]CCC1CC1	COC(=O)[CH-]CCC1CC1	153
COC(=O)[CH]CCC(=O)OC	COC(=O)[CH-]CCC(=O)OC	170
COC(=O)[CH]CCC=[N+]=[N-]	COC(=O)[CH-]CCC=[N+]=[N-]	185
CN(C)CC[CH]S(C)(=O)=O	CN(C)CC[CH-]S(C)(=O)=O	190
COC(=O)[CH]CCC(F)(F)F	COC(=O)[CH-]CCC(F)(F)F	190
[CH2]S(=O)(=O)CCCN(C)C	[CH2-]S(=O)(=O)CCCN(C)C	210